Bond lengths and angles (computed, isolated molecules, atoms numbered as in the SMILES, hydrogens last):

**CO[C@@](O)(CC(F)F)c1cccs1**

bond	length (Å)
C1-O2	1.423
O2-C3	1.412
C3-O4	1.400
C3-C5	1.531
C5-C6	1.505
C6-F7	1.375
C6-F8	1.356
C3-C9	1.507
C9:C10	1.365
C10:C11	1.423
C11:C12	1.365
C12:S13	1.713
S13:C9	1.720

angle	value (degrees)
C1-O2-C3	114.6
O2-C3-O4	111.9
O2-C3-C5	104.6
O2-C3-C9	111.6
O4-C3-C5	112.0
O4-C3-C9	106.0
C5-C3-C9	110.8
C3-C5-C6	113.3
C5-C6-F7	110.3
C5-C6-F8	109.6
F7-C6-F8	106.4
C3-C9-C10	128.1
C3-C9-S13	120.5
C10-C9-S13	111.4

**CC1(C(=O)Oc2ccccc2)CCCC1**

bond	length (Å)
C1-C2	1.525
C2-C3	1.519
C3=O4	1.200
C3-O5	1.364
O5-C6	1.392
C6:C7	1.387
C7:C8	1.389
C8:C9	1.392
C9:C10	1.390
C10:C11	1.391
C2-C12	1.531
C12-C13	1.541
C13-C14	1.548
C14-C15	1.530
C15-C2	1.536
C11:C6	1.385

angle	value (degrees)
C1-C2-C3	109.6
C1-C2-C12	113.7
C1-C2-C15	113.4
C3-C2-C12	109.1
C3-C2-C15	109.0
C12-C2-C15	101.8
C2-C3-O4	126.3
C2-C3-O5	110.5
O4-C3-O5	123.2
C3-O5-C6	117.7
O5-C6-C7	120.9
O5-C6-C11	117.4
C7-C6-C11	121.6
C6-C7-C8	118.8

**C=C[C@@H]1CC[C@@H](C=O)C1**

bond	length (Å)
C1=C2	1.332
C2-C3	1.491
C3-C4	1.532
C4-C5	1.536
C5-C6	1.540
C6-C7	1.509
C7=O8	1.206
C6-C9	1.544
C9-C3	1.532

angle	value (degrees)
C1-C2-C3	124.8
C2-C3-C4	114.2
C2-C3-C9	113.7
C4-C3-C9	101.6
C3-C4-C5	104.5
C4-C5-C6	105.7
C5-C6-C7	113.5
C5-C6-C9	105.7
C7-C6-C9	108.4
C6-C7-O8	125.8
C6-C9-C3	103.6